# Computed conformers (isolated molecules, atoms numbered as in the SMILES, hydrogens last, machine-learned potential, ±0.4 kJ/mol)

## CN(C)[C@@H]1C[C@@H]2[C@@H](N1)[C@@H](CO)C[C@H]2F

conformer: shape, relative energy (kJ/mol)
1: C1-N2-C4-C5 55°; C7-C9-C10-O11 -63°; C9-C10-O11-H30 61°; hydrogen bond O11-H···N8 2.07 Å, 0.0
2: C1-N2-C4-C5 -173°; C7-C9-C10-O11 48°; C9-C10-O11-H30 -64°; hydrogen bond O11-H···N8 2.13 Å, 2.4
3: C1-N2-C4-C5 54°; C7-C9-C10-O11 48°; C9-C10-O11-H30 -63°; hydrogen bond O11-H···N8 2.12 Å, 6.7
4: C1-N2-C4-C5 -175°; C7-C9-C10-O11 178°; C9-C10-O11-H30 -178°, 11.9
5: C1-N2-C4-C5 60°; C7-C9-C10-O11 67°; C9-C10-O11-H30 -179°, 15.2

## CN(C)[C@@H]1C[C@@H]2[C@H](N1)[C@H](CO)C[C@@H]2F

1: C1-N2-C4-C5 -176°; C7-C9-C10-O11 -67°; C9-C10-O11-H30 51°; hydrogen bond O11-H···N8 1.93 Å, 0.0
2: C1-N2-C4-C5 -54°; C7-C9-C10-O11 66°; C9-C10-O11-H30 -61°; hydrogen bond O11-H···N8 2.00 Å, 0.5
3: C1-N2-C4-C5 -178°; C7-C9-C10-O11 53°; C9-C10-O11-H30 -68°; hydrogen bond O11-H···N8 2.15 Å, 3.5
4: C1-N2-C4-C5 -77°; C7-C9-C10-O11 -69°; C9-C10-O11-H30 53°; hydrogen bond O11-H···N8 1.98 Å, 3.8
5: C1-N2-C4-C5 50°; C7-C9-C10-O11 58°; C9-C10-O11-H30 -179°, 12.1